Proton affinities (calculated, isolated molecules, 298.15 K, from a machine-learned potential, ±0.5 kcal/mol):

C=CC(OC=N)C1CC1

| ion formed | atom | proton affinity (kcal/mol) |
| --- | --- | --- |
| C=CC(OC=[NH2+])C1CC1 | N | 225.8 |
| C=CC([OH+]C=N)C1CC1 | O | 191.1 |

O=CCCc1cccc(C(=O)O)c1

| ion formed | atom | proton affinity (kcal/mol) |
| --- | --- | --- |
| O=CCCc1cccc(C(O)=[OH+])c1 | O | 202.6 |
| O=C(O)c1cccc(CCC=[OH+])c1 | O | 194.5 |

CN(C)C1CCC(CO)C1

| ion formed | atom | proton affinity (kcal/mol) |
| --- | --- | --- |
| C[NH+](C)C1CCC(CO)C1 | N | 241.9 |

CS(=O)(=O)CC=NCC(N)=O

| ion formed | atom | proton affinity (kcal/mol) |
| --- | --- | --- |
| CS(=O)(=O)CC=[NH+]CC(N)=O | N | 220.2 |
| CS(=O)(=O)CC=NCC(N)=[OH+] | O | 218.9 |

CC(=O)NCC(O)CN[N+](=O)[O-]

| ion formed | atom | proton affinity (kcal/mol) |
| --- | --- | --- |
| CC(=[OH+])NCC(O)CN[N+](=O)[O-] | O | 213.6 |
| CC(=O)NCC(O)C[NH2+][N+](=O)[O-] | N | 206.4 |

COC(=O)c1cc(CC2CCC3CCCC3N2)ccc1SC

| ion formed | atom | proton affinity (kcal/mol) |
| --- | --- | --- |
| COC(=O)c1cc(CC2CCC3CCCC3[NH2+]2)ccc1SC | N | 234.1 |
| COC(=[OH+])c1cc(CC2CCC3CCCC3N2)ccc1SC | O | 217.8 |